**Computed isomers (gas phase, 298.15 K, machine-learned potential, ±0.2 kcal/mol)**

**C8H14N2O**

isomer                  ΔH relative to the lowest isomer listed (kcal/mol)
C=C(C)/C=C\N(C)CC(N)=O  6.7
C=C(C)/C=C/N(C)CC(N)=O  0.0

**C11H19NO2**

isomer                                 ΔH relative to the lowest isomer listed (kcal/mol)
O=[N+]([O-])[C@@H]1CCC[C@H]1CC1CCCC1   0.0
O=[N+]([O-])[C@@H]1CCC[C@@H]1CC1CCCC1  0.7

**C5H7NO**

isomer            ΔH relative to the lowest isomer listed (kcal/mol)
C=CCOCC#N         26.5
C[C@@H](C=O)CC#N  0.0